**Bonds broken and formed (computed, gas phase, 298.15 K, bond dissociation enthalpies in kJ/mol, ±2 kJ/mol)**

CCc1cc(C#N)no1 + hydrogen chloride (Cl) -> N#Cc1cc(CCCl)on1 + hydrogen ([H][H]); broken C-H in CCc1cc(C#N)no1 429.7, Cl-H in hydrogen chloride (Cl) 431.1; formed C-Cl in N#Cc1cc(CCCl)on1 354.3, H-H in hydrogen ([H][H]) 435.4; ΔH 860.8 - 789.7 = 71.1 kJ/mol

SCOCOCS + hydrogen bromide (Br) -> SCBr + OCOCS; broken C-O in SCOCOCS 329.8, Br-H in hydrogen bromide (Br) 364.7; formed C-Br in SCBr 260.7, O-H in OCOCS 438.3; ΔH 694.5 - 699.0 = -4.5 kJ/mol

C=CC#CC + water (O) -> CC#CC=CO + hydrogen ([H][H]); broken C-H in C=CC#CC 472.3, O-H in water (O) 496.4; formed C-O in CC#CC=CO 480.6, H-H in hydrogen ([H][H]) 435.4; ΔH 968.7 - 916.0 = 52.7 kJ/mol

CCc1ccncc1S + ammonia (N) -> CCc1ccncc1N + hydrogen sulfide (S); broken C-S in CCc1ccncc1S 370.1, N-H in ammonia (N) 448.6; formed C-N in CCc1ccncc1N 435.2, S-H in hydrogen sulfide (S) 380.5; ΔH 818.7 - 815.7 = 3.0 kJ/mol

C=CCNC(=O)CCN + bromine (BrBr) -> C=CCNC(=O)CBr + NCBr; broken C-C in C=CCNC(=O)CCN 340.5, Br-Br in bromine (BrBr) 192.5; formed C-Br in C=CCNC(=O)CBr 278.7, C-Br in NCBr 285.1; ΔH 533.0 - 563.8 = -30.8 kJ/mol